# Conformers, calculated (gas phase, atoms numbered as in the SMILES, hydrogens last, ±0.004 eV)

## CC(C)[C@H]1[C@](C)(C(F)(F)F)CCC(C)(C)[C@]1(Br)C(N)=O

conformer: shape | relative energy (eV)
- 1: C1-C2-C4-C5 97°; C4-C5-C7-F8 -49°; C13-C16-C18-N19 92°; C16-C18-N19-H42 179°; C2 on C4 equatorial; C6 on C5 axial; C7 on C5 equatorial; C14 on C13 axial; C15 on C13 equatorial; Br17 on C16 axial; C18 on C16 equatorial | 0.000
- 2: C1-C2-C4-C5 -128°; C4-C5-C7-F8 72°; C13-C16-C18-N19 91°; C16-C18-N19-H42 178°; C2 on C4 equatorial; C6 on C5 axial; C7 on C5 equatorial; C14 on C13 equatorial; C15 on C13 axial; Br17 on C16 axial; C18 on C16 equatorial | 0.043
- 3: C1-C2-C4-C5 119°; C4-C5-C7-F8 180°; C13-C16-C18-N19 87°; C16-C18-N19-H42 22° | 0.232
- 4: C1-C2-C4-C5 -175°; C4-C5-C7-F8 -160°; C13-C16-C18-N19 88°; C16-C18-N19-H42 178° | 0.239

## CC(C)[C@H]1[C@@](C)(C(F)(F)F)CCC(C)(C)[C@@]1(Br)C(N)=O

- 1: C1-C2-C4-C5 117°; C4-C5-C7-F8 -145°; C13-C16-C18-N19 -99°; C16-C18-N19-H42 -179°; C2 on C4 equatorial; C6 on C5 equatorial; C7 on C5 axial; C14 on C13 equatorial; C15 on C13 axial; Br17 on C16 equatorial; C18 on C16 axial | 0.000
- 2: C1-C2-C4-C5 67°; C4-C5-C7-F8 -67°; C13-C16-C18-N19 -124°; C16-C18-N19-H42 -180° | 0.122
- 3: C1-C2-C4-C5 93°; C4-C5-C7-F8 -96°; C13-C16-C18-N19 -161°; C16-C18-N19-H42 26°; C2 on C4 equatorial; C6 on C5 equatorial; C7 on C5 axial; C14 on C13 axial; C15 on C13 equatorial; Br17 on C16 equatorial; C18 on C16 axial | 0.168
- 4: C1-C2-C4-C5 -148°; C4-C5-C7-F8 -65°; C13-C16-C18-N19 -179°; C16-C18-N19-H42 169°; C2 on C4 axial; C6 on C5 axial; C7 on C5 equatorial; C14 on C13 equatorial; C15 on C13 axial; Br17 on C16 axial; C18 on C16 equatorial | 0.309

## CC(C)[C@@H]1[C@](C)(C(F)(F)F)CCC(C)(C)[C@@]1(Br)C(N)=O

- 1: C1-C2-C4-C5 155°; C4-C5-C7-F8 -57°; C13-C16-C18-N19 -88°; C16-C18-N19-H42 -20° | 0.000
- 2: C1-C2-C4-C5 -114°; C4-C5-C7-F8 -160°; C13-C16-C18-N19 -87°; C16-C18-N19-H42 -21° | 0.019
- 3: C1-C2-C4-C5 57°; C4-C5-C7-F8 64°; C13-C16-C18-N19 -100°; C16-C18-N19-H42 -10° | 0.102
- 4: C1-C2-C4-C5 83°; C4-C5-C7-F8 55°; C13-C16-C18-N19 -165°; C16-C18-N19-H42 175°; C2 on C4 axial; C6 on C5 axial; C7 on C5 equatorial; C14 on C13 axial; C15 on C13 equatorial; Br17 on C16 equatorial; C18 on C16 axial | 0.200

## O=C(O)/C(=C/Oc1ccccc1)C1CC1

- 1: O1-C2-O3-H16 0°; O1-C2-C4-C5 179°; C4-C5-O6-C7 160°; C5-O6-C7-C8 149°; C2-C4-C13-C14 -143° | 0.000
- 2: O1-C2-O3-H16 0°; O1-C2-C4-C5 -175°; C4-C5-O6-C7 163°; C5-O6-C7-C8 149°; C2-C4-C13-C14 135° | 0.016
- 3: O1-C2-O3-H16 0°; O1-C2-C4-C5 -5°; C4-C5-O6-C7 -164°; C5-O6-C7-C8 -149°; C2-C4-C13-C14 -65° | 0.019
- 4: O1-C2-O3-H16 -1°; O1-C2-C4-C5 174°; C4-C5-O6-C7 164°; C5-O6-C7-C8 -37°; C2-C4-C13-C14 -70° | 0.025

## O=C(O)/C(=C\Oc1ccccc1)C1CC1

- 1: O1-C2-O3-H16 -179°; O1-C2-C4-C5 176°; C4-C5-O6-C7 -155°; C5-O6-C7-C8 33°; C2-C4-C13-C14 -85° | 0.000
- 2: O1-C2-O3-H16 -178°; O1-C2-C4-C5 176°; C4-C5-O6-C7 156°; C5-O6-C7-C8 -34°; C2-C4-C13-C14 -82° | 0.001
- 3: O1-C2-O3-H16 0°; O1-C2-C4-C5 -8°; C4-C5-O6-C7 165°; C5-O6-C7-C8 146°; C2-C4-C13-C14 -80° | 0.044
- 4: O1-C2-O3-H16 0°; O1-C2-C4-C5 -7°; C4-C5-O6-C7 -163°; C5-O6-C7-C8 -148°; C2-C4-C13-C14 -79° | 0.044
- 5: O1-C2-O3-H16 180°; O1-C2-C4-C5 179°; C4-C5-O6-C7 -152°; C5-O6-C7-C8 -150°; C2-C4-C13-C14 -138° | 0.054

## CS[C@H]1C[C@H]2CC[C@H]2[C@@H]1Nc1ccnc(NO)c1

- 1: C1-S2-C3-C4 76°; C8-C9-N10-C11 165°; C9-N10-C11-C12 -167°; N14-C15-N16-O17 -151°; C15-N16-O17-H36 -120° | 0.000
- 2: C1-S2-C3-C4 -64°; C8-C9-N10-C11 76°; C9-N10-C11-C12 166°; N14-C15-N16-O17 152°; C15-N16-O17-H36 125° | 0.000
- 3: C1-S2-C3-C4 71°; C8-C9-N10-C11 77°; C9-N10-C11-C12 -16°; N14-C15-N16-O17 -154°; C15-N16-O17-H36 -124° | 0.031
- 4: C1-S2-C3-C4 70°; C8-C9-N10-C11 76°; C9-N10-C11-C12 166°; N14-C15-N16-O17 13°; C15-N16-O17-H36 -7°; hydrogen bond O17-H···N14 1.88 Å | 0.047
- 5: C1-S2-C3-C4 -65°; C8-C9-N10-C11 77°; C9-N10-C11-C12 -17°; N14-C15-N16-O17 -14°; C15-N16-O17-H36 8°; hydrogen bond O17-H···N14 1.88 Å | 0.074